Enthalpies of homolysis (computed, gas phase, 298.15 K, from a machine-learned potential, ±0.5 kcal/mol)

**OC(C1CCCCC1)C1CCN1**

bond: radicals formed, enthalpy of homolysis (kcal/mol)
C-C: O[CH]C1CCN1 + [CH]1CCCCC1, 83.1
C-C: O[CH]C1CCCCC1 + [CH]1CCN1, 86.7
C-H: O[C](C1CCCCC1)C1CCN1 + [H], 93.9
C-H: OC([C]1CCN1)C1CCCCC1 + [H], 94.7
N-H: OC(C1CCCCC1)C1CC[N]1 + [H], 94.9
C-H: OC(C1CCCCC1)C1C[CH]N1 + [H], 94.9
C-O: [OH] + [CH](C1CCCCC1)C1CCN1, 96.9
C-H: OC([C]1CCCCC1)C1CCN1 + [H], 97.7
C-H: OC(C1C[CH]CCC1)C1CCN1 + [H], 98.9
C-H: OC(C1[CH]CCCC1)C1CCN1 + [H], 99.0
C-H: OC(C1CC[CH]CC1)C1CCN1 + [H], 99.1
C-H: OC(C1CCCCC1)C1[CH]CN1 + [H], 101.7
O-H: [O]C(C1CCCCC1)C1CCN1 + [H], 108.2

**CSCc1cnoc1**

C-S: C[S] + [CH2]c1cnoc1, 62.9
C-S: [CH3] + [S]Cc1cnoc1, 75.5
C-H: CS[CH]c1cnoc1 + [H], 85.4
C-H: [CH2]SCc1cnoc1 + [H], 94.5
C-C: [CH2]SC + [c]1cnoc1, 103.7
C-H: CSCc1[c]noc1 + [H], 117.3
C-H: CSCc1[c]onc1 + [H], 118.8

**CSCOC(=O)NCC(C)C**

C-S: C[S] + [CH2]OC(=O)NCC(C)C, 72.5
C-S: [CH3] + CC(C)CNC(=O)OC[S], 73.6
C-O: [CH2]SC + CC(C)CNC([O])=O, 81.3
C-C: [CH2]NC(=O)OCSC + C[CH]C, 83.2
C-C: C[CH]CNC(=O)OCSC + [CH3], 89.2
C-H: [CH2]SCOC(=O)NCC(C)C + [H], 94.4
C-H: CS[CH]OC(=O)NCC(C)C + [H], 95.1
C-H: CSCOC(=O)N[CH]C(C)C + [H], 95.7
C-O: CSC[O] + CC(C)CN[C]=O, 97.2
C-H: CSCOC(=O)NC[C](C)C + [H], 97.4
C-N: CSCOC([NH])=O + [CH2]C(C)C, 97.7
C-H: [CH2]C(C)CNC(=O)OCSC + [H], 102.0
C-N: CSCO[C]=O + CC(C)C[NH], 102.4
N-H: CSCOC(=O)[N]CC(C)C + [H], 108.2

**COc1csc2ccc(S(N)(=O)=O)nc12**

C-O: [CH3] + NS(=O)(=O)c1ccc2scc([O])c2n1, 61.5
N-S: COc1csc2ccc([S](=O)=O)nc12 + [NH2], 78.9
C-S: COc1csc2cc[c]nc12 + N[S](=O)=O, 80.0
C-H: [CH2]Oc1csc2ccc(S(N)(=O)=O)nc12 + [H], 98.7
C-O: C[O] + NS(=O)(=O)c1ccc2sc[c]c2n1, 103.9
N-H: COc1csc2ccc(S([NH])(=O)=O)nc12 + [H], 107.5
C-H: COc1csc2[c]cc(S(N)(=O)=O)nc12 + [H], 113.3
C-H: COc1csc2c[c]c(S(N)(=O)=O)nc12 + [H], 116.0
C-H: COc1[c]sc2ccc(S(N)(=O)=O)nc12 + [H], 118.2

**O=C(O)c1cccc2ccc(F)cc12**

C-C: O=[C]O + Fc1ccc2ccc[c]c2c1, 105.0
C-O: O=[C]c1cccc2ccc(F)cc12 + [OH], 107.6
O-H: [O]C(=O)c1cccc2ccc(F)cc12 + [H], 108.8
C-H: O=C(O)c1cc[c]c2ccc(F)cc12 + [H], 113.1
C-H: O=C(O)c1[c]ccc2ccc(F)cc12 + [H], 113.1
C-H: O=C(O)c1c[c]cc2ccc(F)cc12 + [H], 113.5
C-H: O=C(O)c1cccc2[c]cc(F)cc12 + [H], 113.6
C-H: O=C(O)c1cccc2ccc(F)[c]c12 + [H], 114.9
C-H: O=C(O)c1cccc2c[c]c(F)cc12 + [H], 115.3
C-F: O=C(O)c1cccc2cc[c]cc12 + [F], 126.6

**C=CCC(=O)c1cccc(OC(C)=O)c1**

C-C: [CH2]C=C + CC(=O)Oc1cccc([C]=O)c1, 69.4
C-O: C=CCC(=O)c1cccc([O])c1 + C[C]=O, 76.8
C-H: C=C[CH]C(=O)c1cccc(OC(C)=O)c1 + [H], 80.7
C-C: C=CCC(=O)c1cccc(O[C]=O)c1 + [CH3], 93.6
C-C: [CH]=C + [CH2]C(=O)c1cccc(OC(C)=O)c1, 94.3
C-C: C=CC[C]=O + CC(=O)Oc1c[c]ccc1, 97.9
C-H: [CH2]C(=O)Oc1cccc(C(=O)CC=C)c1 + [H], 98.4
C-O: C=CCC(=O)c1c[c]ccc1 + CC([O])=O, 99.9
C-H: C=[C]CC(=O)c1cccc(OC(C)=O)c1 + [H], 108.0
C-H: [CH]=CCC(=O)c1cccc(OC(C)=O)c1 + [H], 111.1
C-H: C=CCC(=O)c1[c]c(OC(C)=O)ccc1 + [H], 112.1
C-H: C=CCC(=O)c1[c]ccc(OC(C)=O)c1 + [H], 112.4
C-H: C=CCC(=O)c1c[c]cc(OC(C)=O)c1 + [H], 113.0
C-H: C=CCC(=O)c1cc[c]c(OC(C)=O)c1 + [H], 113.8

**CC(=O)COc1cccc(O)c1**

C-O: [CH2]C(C)=O + [O]c1cccc(O)c1, 59.3
C-C: C[C]=O + [CH2]Oc1cccc(O)c1, 80.3
C-C: [CH3] + O=[C]COc1cccc(O)c1, 86.1
C-H: CC(=O)[CH]Oc1cccc(O)c1 + [H], 86.7
O-H: CC(=O)COc1cccc([O])c1 + [H], 87.4
C-H: [CH2]C(=O)COc1cccc(O)c1 + [H], 96.0
C-O: CC(=O)C[O] + Oc1c[c]ccc1, 101.2
C-O: CC(=O)COc1c[c]ccc1 + [OH], 111.7
C-H: CC(=O)COc1c[c]cc(O)c1 + [H], 112.8
C-H: CC(=O)COc1[c]ccc(O)c1 + [H], 113.8
C-H: CC(=O)COc1cc[c]c(O)c1 + [H], 114.4
C-H: CC(=O)COc1[c]c(O)ccc1 + [H], 115.3

**CC#C[SiH2]OCNC(C)=O**

C-C: CC#C[SiH2]OCN[C]=O + [CH3], 88.4
C-H: [CH2]C#C[SiH2]OCNC(C)=O + [H], 90.9
C-O: CC#C[SiH2][O] + [CH2]NC(C)=O, 92.6
Si-H: CC#C[SiH]OCNC(C)=O + [H], 93.0
C-H: CC#C[SiH2]O[CH]NC(C)=O + [H], 93.3
C-N: CC#C[SiH2]OC[NH] + C[C]=O, 95.3
C-N: [CH2]O[SiH2]C#CC + CC([NH])=O, 95.7
C-H: [CH2]C(=O)NCO[SiH2]C#CC + [H], 98.6
N-H: CC#C[SiH2]OC[N]C(C)=O + [H], 108.9
O-Si: CC#C[SiH2] + CC(=O)NC[O], 113.4
C-C: [CH3] + [C]#C[SiH2]OCNC(C)=O, 125.6
C-Si: [C]#CC + CC(=O)NCO[SiH2], 129.9